**Bond dissociation enthalpies, calculated (isolated molecules, 298.15 K, some bonds left out, ±2 kJ/mol)**

O=CC=COO:

bond	radicals formed	bond dissociation enthalpy (kJ/mol)
O-O	[O]C=CC=O + hydroxyl radical, [OH]	99
C-O	[CH]=CC=O + [O]O	357
C-H	O=[C]C=COO + hydrogen atom, [H]	375
O-H	[O]OC=CC=O + hydrogen atom, [H]	377
C-C	formyl radical, [CH]=O + [CH]=COO	424
C-H	O=C[C]=COO + hydrogen atom, [H]	475

C#COCn1nccc1SCC(=O)NC1CCCCC1:

bond	radicals formed	bond dissociation enthalpy (kJ/mol)
C-O	C#C[O] + [CH2]n1nccc1SCC(=O)NC1CCCCC1	190
C-S	C#COCn1nccc1[S] + [CH2]C(=O)NC1CCCCC1	259
C-C	C#COCn1nccc1S[CH2] + O=[C]NC1CCCCC1	349
C-N	C#CO[CH2] + O=C(CSC1=CC=N[N]1)NC1CCCCC1	365
C-H	C#COCn1nccc1S[CH]C(=O)NC1CCCCC1 + hydrogen atom, [H]	383
C-H	C#COCn1nccc1SCC(=O)N[C]1CCCCC1 + hydrogen atom, [H]	396
C-S	C#COCn1[c]ccn1 + O=C(C[S])NC1CCCCC1	400
C-H	C#COCn1nccc1SCC(=O)NC1CC[CH]CC1 + hydrogen atom, [H]	410
C-N	C#COCn1nccc1SC[C]=O + [NH]C1CCCCC1	415
C-H	C#COCn1nccc1SCC(=O)NC1C[CH]CCC1 + hydrogen atom, [H]	415
C-H	C#COCn1nccc1SCC(=O)NC1[CH]CCCC1 + hydrogen atom, [H]	417
C-N	C#COCn1nccc1SCC([NH])=O + [CH]1CCCCC1	419
C-H	C#CO[CH]n1nccc1SCC(=O)NC1CCCCC1 + hydrogen atom, [H]	422
N-H	C#COCn1nccc1SCC(=O)[N]C1CCCCC1 + hydrogen atom, [H]	452
C-O	[C]#C + [O]Cn1nccc1SCC(=O)NC1CCCCC1	465
C-H	C#COCn1n[c]cc1SCC(=O)NC1CCCCC1 + hydrogen atom, [H]	489
C-H	C#COCn1nc[c]c1SCC(=O)NC1CCCCC1 + hydrogen atom, [H]	500
C-H	[C]#COCn1nccc1SCC(=O)NC1CCCCC1 + hydrogen atom, [H]	525

CC#CCC(=O)NC(C)=O:

bond	radicals formed	bond dissociation enthalpy (kJ/mol)
C-C	[CH2]C#CC + CC(=O)N[C]=O	321
C-H	CC#C[CH]C(=O)NC(C)=O + hydrogen atom, [H]	355
C-C	CC#CCC(=O)N[C]=O + methyl radical, [CH3]	382
C-H	[CH2]C#CCC(=O)NC(C)=O + hydrogen atom, [H]	384
C-H	[CH2]C(=O)NC(=O)CC#CC + hydrogen atom, [H]	409
C-N	CC#CCC([NH])=O + acetyl radical, C[C]=O	429
C-N	CC#CC[C]=O + CC([NH])=O	430
N-H	CC#CCC(=O)[N]C(C)=O + hydrogen atom, [H]	486
C-C	[C]#CC + [CH2]C(=O)NC(C)=O	507
C-C	methyl radical, [CH3] + [C]#CCC(=O)NC(C)=O	532

C[Si](C)(C)C(O)CS:

bond	radicals formed	bond dissociation enthalpy (kJ/mol)
C-S	[CH2]C(O)[Si](C)(C)C + sulfanyl radical, [SH]	311
C-C	C[Si](C)(C)[CH]O + [CH2]S	322
C-Si	C[Si](C)C + O[CH]CS	343
S-H	C[Si](C)(C)C(O)C[S] + hydrogen atom, [H]	365
C-H	C[Si](C)(C)[C](O)CS + hydrogen atom, [H]	368
C-O	C[Si](C)(C)[CH]CS + hydroxyl radical, [OH]	381
C-H	C[Si](C)(C)C(O)[CH]S + hydrogen atom, [H]	388
C-Si	methyl radical, [CH3] + C[Si](C)C(O)CS	389
O-H	C[Si](C)(C)C([O])CS + hydrogen atom, [H]	401
C-H	[CH2][Si](C)(C)C(O)CS + hydrogen atom, [H]	424

O=C1CC1CCl:

bond	radicals formed	bond dissociation enthalpy (kJ/mol)
C-Cl	[CH2]C1CC1=O + chlorine atom, [Cl]	339
C-H	O=C1CC1[CH]Cl + hydrogen atom, [H]	399
C-H	O=C1C[C]1CCl + hydrogen atom, [H]	415

O=C(CC(F)F)OO[N+](=O)[O-]:

bond	radicals formed	bond dissociation enthalpy (kJ/mol)
N-O	[O]OC(=O)CC(F)F + O=[N+][O-]	120
O-O	[O]C(=O)CC(F)F + [O][N+](=O)[O-]	129
C-C	[CH2]C(=O)OO[N+](=O)[O-] + F[CH]F	374
C-H	O=C([CH]C(F)F)OO[N+](=O)[O-] + hydrogen atom, [H]	414
C-H	O=C(C[C](F)F)OO[N+](=O)[O-] + hydrogen atom, [H]	432
C-F	O=C(C[CH]F)OO[N+](=O)[O-] + fluorine atom, [F]	505

Cc1cc2ccc(N)cc2o1:

bond	radicals formed	bond dissociation enthalpy (kJ/mol)
C-H	[CH2]c1cc2ccc(N)cc2o1 + hydrogen atom, [H]	358
N-H	Cc1cc2ccc([NH])cc2o1 + hydrogen atom, [H]	369
C-N	Cc1cc2cc[c]cc2o1 + amino radical, [NH2]	433
C-H	Cc1cc2[c]cc(N)cc2o1 + hydrogen atom, [H]	473
C-C	methyl radical, [CH3] + Nc1ccc2c[c]oc2c1	474
C-H	Cc1cc2c[c]c(N)cc2o1 + hydrogen atom, [H]	476
C-H	Cc1cc2ccc(N)[c]c2o1 + hydrogen atom, [H]	484
C-H	Cc1[c]c2ccc(N)cc2o1 + hydrogen atom, [H]	501

CC(=O)NCC1CO1:

bond	radicals formed	bond dissociation enthalpy (kJ/mol)
C-C	methyl radical, [CH3] + O=[C]NCC1CO1	371
C-C	[CH2]NC(C)=O + [CH]1CO1	379
C-H	CC(=O)N[CH]C1CO1 + hydrogen atom, [H]	380
C-N	CC([NH])=O + [CH2]C1CO1	394
C-N	acetyl radical, C[C]=O + [NH]CC1CO1	407
C-H	[CH2]C(=O)NCC1CO1 + hydrogen atom, [H]	412
C-H	CC(=O)NC[C]1CO1 + hydrogen atom, [H]	433
C-H	CC(=O)NCC1[CH]O1 + hydrogen atom, [H]	435
N-H	CC(=O)[N]CC1CO1 + hydrogen atom, [H]	456